Tautomeric equilibria, calculated (gas phase, 298.15 K, machine-learned potential, ±0.5 kcal/mol):

| tautomer A | tautomer B | ΔH (A to B) (kcal/mol) | ΔG (A to B) (kcal/mol) | B at equilibrium (%) |
| --- | --- | --- | --- | --- |
| COC(=O)CC(C(=O)O)C(F)F | COC(O)=CC(=C(O)O)C(F)F | 42.8 | 43.2 | <1 |
| COC(=O)CC(C(=O)O)C(F)F | COC(=O)CC(=C(O)O)C(F)F | 17.8 | 18.3 | <1 |
| COC(=O)CC(C(=O)O)C(F)F | COC(O)=CC(C(=O)O)C(F)F | 25.8 | 26.3 | <1 |